Acidities, computed (gas phase, 298.15 K, ±2 kJ/mol):

N#CCC=CC=CC1CO1:

| ion formed | atom | deprotonation enthalpy (kJ/mol) |
| --- | --- | --- |
| N#C[CH-]C=CC=CC1CO1 | C | 1435 |

N#CCC=CC=C[SiH3]:

| ion formed | atom | deprotonation enthalpy (kJ/mol) |
| --- | --- | --- |
| N#C[CH-]C=CC=C[SiH3] | C | 1421 |

N#CCC=CC=Cc1cccs1:

| ion formed | atom | deprotonation enthalpy (kJ/mol) |
| --- | --- | --- |
| N#C[CH-]C=CC=Cc1cccs1 | C | 1424 |

N#Cc1ccc(C=CC=CC(N)=O)cc1:

| ion formed | atom | deprotonation enthalpy (kJ/mol) |
| --- | --- | --- |
| N#Cc1ccc(C=CC=CC([NH-])=O)cc1 | N | 1459 |

NC(=O)C=CC=CB(O)O:

| ion formed | atom | deprotonation enthalpy (kJ/mol) |
| --- | --- | --- |
| NC(=O)C=CC=CB([O-])O | O | 1460 |
| [NH-]C(=O)C=CC=CB(O)O | N | 1475 |

NC(=O)C=CC=CC=O:

| ion formed | atom | deprotonation enthalpy (kJ/mol) |
| --- | --- | --- |
| [NH-]C(=O)C=CC=CC=O | N | 1451 |

NC(=O)C=CC=COc1ccccc1:

| ion formed | atom | deprotonation enthalpy (kJ/mol) |
| --- | --- | --- |
| [NH-]C(=O)C=CC=COc1ccccc1 | N | 1488 |

NC=CC=CB(O)O:

| ion formed | atom | deprotonation enthalpy (kJ/mol) |
| --- | --- | --- |
| [NH-]C=CC=CB(O)O | N | 1466 |
| NC=CC=CB([O-])O | O | 1496 |

NC=CC=CC(F)(F)F:

| ion formed | atom | deprotonation enthalpy (kJ/mol) |
| --- | --- | --- |
| [NH-]C=CC=CC(F)(F)F | N | 1455 |

NC=CC=CCO:

| ion formed | atom | deprotonation enthalpy (kJ/mol) |
| --- | --- | --- |
| [NH-]C=CC=CCO | N | 1489 |
| NC=CC=CC[O-] | O | 1560 |